# Enthalpies of homolysis, computed (gas phase, 298.15 K, machine-learned potential, ±0.02 eV)

## Cc1ncccc1Cl

bond: radicals formed, enthalpy of homolysis (eV)
- C-H: [CH2]c1ncccc1Cl + [H], 3.957
- C-Cl: Cc1[c]cccn1 + [Cl], 4.193
- C-C: [CH3] + Clc1[c]nccc1, 4.411
- C-H: Cc1n[c]ccc1Cl + [H], 4.678
- C-H: Cc1nc[c]cc1Cl + [H], 4.919
- C-H: Cc1ncc[c]c1Cl + [H], 4.933

## C1CCC(C2CO2)CC1

- C-H: C1CC[C](C2CO2)CC1 + [H], 4.142
- C-C: [CH]1CCCCC1 + [CH]1CO1, 4.160
- C-H: [CH]1CCCC(C2CO2)C1 + [H], 4.296
- C-H: [CH]1CCC(C2CO2)CC1 + [H], 4.297
- C-H: [CH]1CCCCC1C1CO1 + [H], 4.315
- C-H: C1CCC([C]2CO2)CC1 + [H], 4.452
- C-H: [CH]1OC1C1CCCCC1 + [H], 4.495

## CCN1CCC(F)CC1

- C-N: [CH2]C + FC1CC[N]CC1, 3.484
- C-C: [CH3] + [CH2]N1CCC(F)CC1, 3.539
- C-H: CCN1[CH]CC(F)CC1 + [H], 3.992
- C-H: C[CH]N1CCC(F)CC1 + [H], 4.007
- C-H: CCN1CC[C](F)CC1 + [H], 4.275
- C-H: [CH2]CN1CCC(F)CC1 + [H], 4.379
- C-H: CCN1C[CH]C(F)CC1 + [H], 4.392
- C-F: CCN1CC[CH]CC1 + [F], 5.008

## CCn1nnnc1F

- C-C: [CH3] + [CH2]n1nnnc1F, 3.793
- C-N: [CH2]C + FC1=NN=N[N]1, 4.105
- C-H: C[CH]n1nnnc1F + [H], 4.108
- C-H: [CH2]Cn1nnnc1F + [H], 4.479
- C-F: CCn1[c]nnn1 + [F], 5.611

## C=CC(O)CN

- C-C: C=C[CH]O + [CH2]N, 2.882
- C-H: C=C[C](O)CN + [H], 3.419
- C-O: C=C[CH]CN + [OH], 3.666
- C-N: [CH2]C(O)C=C + [NH2], 3.863
- C-H: C=CC(O)[CH]N + [H], 4.058
- C-C: [CH]=C + NC[CH]O, 4.166
- N-H: C=CC(O)C[NH] + [H], 4.402
- O-H: C=CC([O])CN + [H], 4.653
- C-H: C=[C]C(O)CN + [H], 4.708
- C-H: [CH]=CC(O)CN + [H], 4.839

## C#CCC1=NCCO1

- C-H: C#C[CH]C1=NCCO1 + [H], 3.610
- C-H: C#CCC1=N[CH]CO1 + [H], 3.810
- C-C: C#C[CH2] + [C]1=NCCO1, 4.123
- C-H: C#CCC1=NC[CH]O1 + [H], 4.141
- C-C: [C]#C + [CH2]C1=NCCO1, 4.985
- C-H: [C]#CCC1=NCCO1 + [H], 5.793